## Calculated geometry (isolated molecules, Å, at the energy minimum)

19
C8H8O3
H -0.612 3.007 -3.433
H 0.166 -0.556 -1.035
O -0.619 -1.810 3.621
H 1.440 -1.575 2.190
O -0.093 2.519 0.170
C 0.351 -0.157 1.035
C -0.638 -1.907 2.424
C 0.156 0.176 -0.240
C 0.748 -3.392 -0.384
C -0.067 1.594 -0.602
C -0.474 3.067 -2.361
C 0.695 -2.554 0.480
O -0.243 1.723 -1.926
C 0.564 -1.560 1.539
H 0.815 -4.129 -1.146
H 0.331 0.620 1.790
H -1.537 -2.230 1.873
H -1.362 3.470 -1.879
H 0.378 3.694 -2.115

Structure: C#C[C@H](C=O)/C=C/C(=O)OC

18
C8H8O2
C 0.413 -0.103 -0.027
H 1.070 -2.112 -0.221
C 0.672 -1.789 1.808
H 0.741 3.809 -0.918
C 0.843 2.774 -0.610
H -3.005 -3.138 -0.313
H 1.727 2.341 -1.077
H -1.450 0.121 -0.993
H 0.395 -2.782 2.198
O -1.288 2.567 -1.647
C -0.395 2.021 -1.029
C -0.989 -2.169 0.055
O 1.237 -0.975 2.487
C 0.304 -1.556 0.339
H 1.330 0.372 0.294
C -2.060 -2.686 -0.134
H 0.979 2.721 0.470
C -0.524 0.587 -0.680

Structure: C#C[C@H](C=O)/C=C/C(C)=O

18
C7H9NO
H -0.521 -1.320 2.255
C -2.427 -0.230 0.790
N 2.634 -0.047 -0.948
H 3.142 -0.477 -1.710
H 2.451 -0.779 -0.273
C -0.316 0.989 0.393
H 0.668 -0.298 -1.772
H -1.030 -0.727 -0.700
C 0.731 1.320 -0.366
C 1.359 0.481 -1.437
H 1.212 2.271 -0.175
C -0.272 -1.328 1.181
H 1.571 1.117 -2.297
H -4.537 -0.097 1.606
H -0.657 1.669 1.163
C -3.544 -0.161 1.234
C -1.049 -0.337 0.317
O 0.586 -2.046 0.736

Structure: C#C[C@H](C=O)/C=C\CN

13
C6H5FO
H 0.969 -0.853 1.653
H -1.973 -0.573 0.776
C -0.381 -0.065 -0.682
H 3.328 -0.173 -1.023
H -0.858 -0.638 -1.478
C 1.072 -0.143 -0.808
O -1.742 1.719 -1.556
C -0.110 -0.856 1.668
C 2.272 -0.150 -0.915
C -0.819 1.390 -0.860
C -0.899 -0.531 0.654
H -0.239 2.119 -0.270
F -0.621 -1.247 2.841

Structure: C#C[C@H](C=O)/C=C/F